Relaxed molecules: calculated positions (Å); atoms in the order of the SMILES, hydrogens last

N1: at (1.633, 2.896, -1.432)
C2: at (0.689, 3.124, -0.805)
C3: at (-0.517, 3.378, -0.017)
C4: at (-0.933, 2.172, 0.829)
S5: at (0.202, 1.752, 2.163)
C6: at (1.393, 0.650, 1.326)
C7: at (0.747, -0.477, 0.579)
C8: at (0.846, -0.556, -0.808)
C9: at (0.241, -1.590, -1.513)
C10: at (-0.481, -2.575, -0.841)
N11: at (-1.141, -3.585, -1.546)
C12: at (-0.587, -2.497, 0.551)
C13: at (0.017, -1.462, 1.245)
H14: at (-1.318, 3.642, -0.709)
H15: at (-0.330, 4.237, 0.626)
H16: at (-1.879, 2.406, 1.314)
H17: at (-1.087, 1.291, 0.206)
H18: at (2.035, 1.231, 0.668)
H19: at (2.000, 0.281, 2.154)
H20: at (1.404, 0.200, -1.346)
H21: at (0.328, -1.632, -2.591)
H22: at (-1.293, -4.426, -1.016)
H23: at (-0.737, -3.792, -2.445)
H24: at (-1.150, -3.253, 1.085)
H25: at (-0.084, -1.412, 2.322)

Bonds of each atom but hydrogen, with their lengths:
N1: C2 1.156
C2: N1 1.156, C3 1.463
C3: C2 1.463, C4 1.531, H14 1.091, H15 1.089
C4: C3 1.531, S5 1.801, H16 1.089, H17 1.090
S5: C4 1.801, C6 1.826
C6: S5 1.826, C7 1.498, H18 1.088, H19 1.091
C7: C6 1.498, C8 1.393, C13 1.395
C8: C7 1.393, C9 1.390, H20 1.083
C9: C8 1.390, C10 1.394, H21 1.082
C10: C9 1.394, N11 1.397, C12 1.398
N11: C10 1.397, H22 1.006, H23 1.007
C12: C10 1.398, C13 1.385, H24 1.083
C13: C7 1.395, C12 1.385, H25 1.083

Triple bond: N1#C2
Aromatic bonds: C7:C8, C7:C13, C8:C9, C9:C10, C10:C12, C12:C13

SMILES: N#CCCSCc1ccc(N)cc1

---

C1: at (0.836, -3.998, -0.454)
C2: at (0.232, -3.961, 0.734)
C3: at (-0.273, -2.713, 1.407)
C4: at (0.260, -1.446, 0.818)
C5: at (-0.484, -0.517, 0.221)
C6: at (0.057, 0.764, -0.336)
O7: at (-0.396, 0.924, -1.685)
C8: at (0.240, 0.225, -2.653)
C9: at (1.283, -0.601, -2.543)
C10: at (-0.382, 2.026, 0.430)
C11: at (0.137, 1.932, 1.864)
C12: at (0.240, 3.245, -0.246)
C13: at (-1.903, 2.163, 0.440)
H14: at (1.003, -3.100, -1.033)
H15: at (1.163, -4.936, -0.879)
H16: at (0.068, -4.887, 1.272)
H17: at (-0.004, -2.760, 2.466)
H18: at (-1.366, -2.702, 1.374)
H19: at (1.334, -1.295, 0.892)
H20: at (-1.553, -0.669, 0.112)
H21: at (1.152, 0.739, -0.327)
H22: at (-0.215, 0.430, -3.611)
H23: at (1.666, -1.052, -3.444)
H24: at (1.757, -0.845, -1.607)
H25: at (-0.307, 1.093, 2.397)
H26: at (-0.107, 2.848, 2.403)
H27: at (1.222, 1.811, 1.882)
H28: at (1.327, 3.160, -0.279)
H29: at (-0.123, 3.356, -1.266)
H30: at (-0.012, 4.150, 0.310)
H31: at (-2.299, 2.184, -0.574)
H32: at (-2.373, 1.342, 0.980)
H33: at (-2.185, 3.092, 0.937)

Bonds of each atom but hydrogen, with their lengths:
C1: C2 1.333, H14 1.081, H15 1.080
C2: C1 1.333, C3 1.505, H16 1.083
C3: C2 1.505, C4 1.495, H17 1.094, H18 1.094
C4: C3 1.495, C5 1.332, H19 1.087
C5: C4 1.332, C6 1.498, H20 1.085
C6: C5 1.498, O7 1.432, C10 1.540, H21 1.095
O7: C6 1.432, C8 1.353
C8: O7 1.353, C9 1.335, H22 1.080
C9: C8 1.335, H23 1.078, H24 1.077
C10: C6 1.540, C11 1.528, C12 1.526, C13 1.527
C11: C10 1.528, H25 1.089, H26 1.090, H27 1.092
C12: C10 1.526, H28 1.091, H29 1.088, H30 1.092
C13: C10 1.527, H31 1.089, H32 1.089, H33 1.091

Double bonds: C1=C2, C4=C5, C8=C9

SMILES: C=CC/C=C/[C@@H](OC=C)C(C)(C)C

---

C1: at (-1.891, -0.034, -2.239)
C2: at (-0.482, 0.268, -1.812)
O3: at (0.477, -0.289, -2.300)
C4: at (-0.322, 1.314, -0.727)
C5: at (1.022, 1.254, -0.018)
C6: at (1.264, -0.089, 0.671)
N7: at (2.608, 0.008, 1.305)
O8: at (2.608, -0.196, 2.498)
C9: at (0.178, -0.483, 1.625)
C10: at (-0.165, -1.886, 1.832)
O11: at (-0.980, -1.055, 0.995)
H12: at (-2.449, 0.887, -2.405)
H13: at (-1.888, -0.644, -3.136)
H14: at (-2.380, -0.573, -1.426)
H15: at (-1.153, 1.223, -0.028)
H16: at (-0.436, 2.288, -1.214)
H17: at (1.830, 1.421, -0.730)
H18: at (1.070, 2.050, 0.729)
H19: at (1.376, -0.855, -0.101)
H20: at (-0.054, 0.220, 2.417)
H21: at (0.396, -2.646, 1.304)
H22: at (-0.629, -2.187, 2.761)

Bonds of each atom but hydrogen, with their lengths:
C1: C2 1.503, H12 1.090, H13 1.085, H14 1.091
C2: C1 1.503, O3 1.212, C4 1.516
O3: C2 1.212
C4: C2 1.516, C5 1.521, H15 1.090, H16 1.095
C5: C4 1.521, C6 1.529, H17 1.090, H18 1.093
C6: C5 1.529, N7 1.489, C9 1.498, H19 1.093
N7: C6 1.489, O8 1.210
O8: N7 1.210
C9: C6 1.498, C10 1.459, O11 1.437, H20 1.084
C10: C9 1.459, O11 1.434, H21 1.082, H22 1.081
O11: C9 1.437, C10 1.434

Double bonds: C2=O3, N7=O8

SMILES: CC(=O)CC[C@@H](N=O)[C@@H]1CO1

---

C1: at (-0.454, -2.774, 0.432)
C2: at (-0.166, -1.495, 0.138)
C3: at (0.742, -1.173, -1.013)
C4: at (-0.762, -0.453, 0.971)
C5: at (-0.667, 0.892, 0.921)
C6: at (0.069, 1.726, -0.006)
N7: at (-0.001, 2.997, 0.162)
O8: at (0.760, 3.654, -0.810)
H9: at (-0.043, -3.589, -0.148)
H10: at (-1.106, -3.026, 1.257)
H11: at (1.081, -2.091, -1.489)
H12: at (0.230, -0.571, -1.764)
H13: at (1.620, -0.618, -0.683)
H14: at (-1.385, -0.844, 1.767)
H15: at (-1.212, 1.456, 1.667)
H16: at (0.663, 1.329, -0.818)
H17: at (0.633, 4.577, -0.585)

Bonds of each atom but hydrogen, with their lengths:
C1: C2 1.344, H9 1.081, H10 1.081
C2: C1 1.344, C3 1.501, C4 1.461
C3: C2 1.501, H11 1.088, H12 1.090, H13 1.090
C4: C2 1.461, C5 1.349, H14 1.084
C5: C4 1.349, C6 1.448, H15 1.082
C6: C5 1.448, N7 1.284, H16 1.082
N7: C6 1.284, O8 1.398
O8: N7 1.398, H17 0.958

Double bonds: C1=C2, C4=C5, C6=N7

SMILES: C=C(C)/C=C\C=N\O